**Computed electron affinities of radicals (gas phase, 298.15 K, ±0.5 kcal/mol)**

radical	anion	electron affinity (kcal/mol)
[NH]CCOC(=O)C(N)S	[NH-]CCOC(=O)C(N)S	26.7
NCCOC(=O)[C](N)S	NCCOC(=O)[C-](N)S	33.5
NCCOC(=O)C(N)[S]	NCCOC(=O)C(N)[S-]	65.5